## Enthalpies of isomers, computed (gas phase, 298.15 K)

### C14H20N4OS (±0.3 kcal/mol)

isomer: relative enthalpy (kcal/mol)
CC(C)(C)[C@@H]1c2[nH]ccc2O[C@@]1(C)NCc1cnsn1: 0.6
CC(C)(C)[C@@H]1c2[nH]ccc2O[C@]1(C)NCc1cnsn1: 0.0

### C13H20N4O3S (±0.3 kcal/mol)

O=S(=O)([C@@H]1CCCCCCN1)N(/C=N\O)c1ccccn1: 2.8
O=S(=O)([C@@H]1CCCCCCN1)N(/C=N/O)c1ccccn1: 0.0

### C7H12S3 (±0.2 kcal/mol)

C1CS[C@@H]2SCSC[C@@H]2C1: 0.3
C1CS[C@@H]2SCSC[C@H]2C1: 0.0

### C16H18FNO (±0.3 kcal/mol)

C=C[C@@H]1[C@@H]2CC[C@H]2C[C@@H]1C(=O)Nc1ccccc1F: 21.6
C=C[C@@H]1[C@@H]2CC[C@H]2C[C@H]1C(=O)Nc1ccccc1F: 20.8
C=C[C@@H]1[C@@H]2CC[C@@H]2C[C@@H]1C(=O)Nc1ccccc1F: 2.6
C=C[C@@H]1[C@@H]2CC[C@@H]2C[C@H]1C(=O)Nc1ccccc1F: 0.0

### C6H8O (±0.3 kcal/mol)

C=C[C@@H]1C=C1OC: 53.4
C#C[C@@H](O)CC=C: 28.3
C#C/C=C/CCO: 25.2
C#C[C@@H]1CCOC1: 21.3
C=C(C)[C@@H]1CC1=O: 20.0
COC1C=CC=C1: 9.1
C#CCCC(C)=O: 8.8
C=C[C@@H]1C[C@H]1C=O: 8.2
C=C(C=O)C1CC1: 7.0
C=CCCC=C=O: 5.1
C=C(C)CC=C=O: 1.9
CC/C=C/C=C=O: 0.0

### C8H12O2 (±0.2 kcal/mol)

C=CCOC/C=C\[C@@H]1CO1: 0.7
C=CCOC/C=C/[C@@H]1CO1: 0.0

### C9H14O3S (±0.6 kcal/mol)

C[S@@](=O)[C@H](O)/C=C\C(=O)C1CCC1: 23.7
C[S@@](=O)COC(=O)/C=C/C1CCC1: 21.3
CS(=O)(=O)/C=C/C(=O)CC1CCC1: 17.9
COCC(OC)(OC)c1cccs1: 13.1
COC(CO)(Cc1cccs1)OC: 0.3
COC(CCO)(OC)c1cccs1: 0.0

### C9H15F3O (±0.2 kcal/mol)

O[C@@H]1CCCCC[C@H](C(F)F)[C@@H]1F: 2.5
O[C@@H]1CCCCC[C@@H](C(F)F)[C@@H]1F: 1.6
O[C@@H]1CCCCC[C@@H](C(F)F)[C@H]1F: 0.1
O[C@@H]1CCCCC[C@H](C(F)F)[C@H]1F: 0.0